## Computed heats of reaction (isolated molecules, 298.15 K, ±3 kJ/mol)

reaction	type	heat of reaction (kJ/mol)
NCCC(=O)NCC=O + C#N ⇌ N#CC(O)CNC(=O)CCN	addition of hydrogen cyanide to the carbonyl group	-75.2
NCCC(=O)NCC=O + CO ⇌ COC(O)CNC(=O)CCN	addition of methanol to the carbonyl group	-61.5
NCCC(=O)NCCO + C ⇌ CCC(=O)NCCO + CN	exchange of groups with methane	25.2
NCCC(=O)NCCO + O ⇌ NCCC(=O)O + NCCO	hydrolysis of the C(=O)-N bond	24.7
NCCC(=O)NCF + O ⇌ NCCC(=O)O + NCF	hydrolysis of the C(=O)-N bond	9.7
NCCC(=O)NCF + C ⇌ CCC(=O)NCF + CN	exchange of groups with methane	34.4